Enthalpies of homolysis of C1CC23NCSCCC2CCC3N1 (calculated, gas phase, 298.15 K, ±2 kJ/mol)

| bond | radicals formed | enthalpy of homolysis (kJ/mol) |
| --- | --- | --- |
| C-H | [CH]1CC2NCCC23NCSCCC13 + hydrogen atom, [H] | 423.1 |
| C-H | [CH]1CC2CCSCNC23CCNC13 + hydrogen atom, [H] | 422.1 |
| C-H | [CH]1CNC2CCC3CCSCNC132 + hydrogen atom, [H] | 421.6 |
| C-H | C1CC23NCSCC[C]2CCC3N1 + hydrogen atom, [H] | 407.2 |
| C-H | [CH]1CSCNC23CCNC2CCC13 + hydrogen atom, [H] | 404.0 |
| C-H | C1CC23NCSCCC2CC[C]3N1 + hydrogen atom, [H] | 402.2 |
| N-H | C1CC23[N]CSCCC2CCC3N1 + hydrogen atom, [H] | 399.1 |
| N-H | C1CC23NCSCCC2CCC3[N]1 + hydrogen atom, [H] | 395.9 |
| C-H | [CH]1CC2CCC3NCCC23NCS1 + hydrogen atom, [H] | 394.2 |
| C-H | [CH]1CC23NCSCCC2CCC3N1 + hydrogen atom, [H] | 387.0 |
| C-H | [CH]1NC23CCNC2CCC3CCS1 + hydrogen atom, [H] | 369.5 |